Heats of reaction (computed, gas phase, 298.15 K, machine-learned potential, ±2 kJ/mol)

reaction: type; reaction enthalpy (kJ/mol); Gibbs energy of reaction (kJ/mol)
BCNC(C)=O + methane (C) -> BCNC=O + ethane (CC): exchange of groups with methane; 36; 36
BCNC(C)=O + chlorine (ClCl) -> BCNC(=O)CCl + hydrogen chloride (Cl): chlorination of a saturated carbon; -114; -109
BCNC(C)=O + water (O) -> BCN + acetic acid (CC(=O)O): hydrolysis of the C(=O)-N bond; 28; 25